## Effects of one substituent (calculated, gas phase, 298.15 K, ±0.03 eV)

### Bond dissociation enthalpy

| substituent | molecule | product | bond dissociation enthalpy (eV) |
| --- | --- | --- | --- |
| ethyl | CCC(NC(=O)c1ccccc1)C1CC1 | CCC(NC(=O)c1c[c]ccc1)C1CC1 + [H] | 4.886 |
| aminomethyl | NCC(NC(=O)c1ccccc1)C1CC1 | NCC(NC(=O)c1c[c]ccc1)C1CC1 + [H] | 4.886 |
| cyclopropyl | O=C(NC(C1CC1)C1CC1)c1ccccc1 | O=C(NC(C1CC1)C1CC1)c1c[c]ccc1 + [H] | 4.888 |
| methyl | CC(NC(=O)c1ccccc1)C1CC1 | CC(NC(=O)c1c[c]ccc1)C1CC1 + [H] | 4.888 |
| acetyl | CC(=O)C(NC(=O)c1ccccc1)C1CC1 | CC(=O)C(NC(=O)c1c[c]ccc1)C1CC1 + [H] | 4.888 |
| tert-butyl | CC(C)(C)C(NC(=O)c1ccccc1)C1CC1 | CC(C)(C)C(NC(=O)c1c[c]ccc1)C1CC1 + [H] | 4.888 |
| amino | NC(NC(=O)c1ccccc1)C1CC1 | NC(NC(=O)c1c[c]ccc1)C1CC1 + [H] | 4.889 |
| H | O=C(NCC1CC1)c1ccccc1 | O=C(NCC1CC1)c1c[c]ccc1 + [H] | 4.889 |
| isopropyl | CC(C)C(NC(=O)c1ccccc1)C1CC1 | CC(C)C(NC(=O)c1c[c]ccc1)C1CC1 + [H] | 4.889 |
| acetamido | CC(=O)NC(NC(=O)c1ccccc1)C1CC1 | CC(=O)NC(NC(=O)c1c[c]ccc1)C1CC1 + [H] | 4.890 |
| methoxycarbonyl | COC(=O)C(NC(=O)c1ccccc1)C1CC1 | COC(=O)C(NC(=O)c1c[c]ccc1)C1CC1 + [H] | 4.890 |
| ethynyl | C#CC(NC(=O)c1ccccc1)C1CC1 | C#CC(NC(=O)c1c[c]ccc1)C1CC1 + [H] | 4.890 |
| acetoxy | CC(=O)OC(NC(=O)c1ccccc1)C1CC1 | CC(=O)OC(NC(=O)c1c[c]ccc1)C1CC1 + [H] | 4.890 |
| methoxy | COC(NC(=O)c1ccccc1)C1CC1 | COC(NC(=O)c1c[c]ccc1)C1CC1 + [H] | 4.890 |
| methylthio | CSC(NC(=O)c1ccccc1)C1CC1 | CSC(NC(=O)c1c[c]ccc1)C1CC1 + [H] | 4.890 |
| formyl | O=CC(NC(=O)c1ccccc1)C1CC1 | O=CC(NC(=O)c1c[c]ccc1)C1CC1 + [H] | 4.891 |
| dimethylamino | CN(C)C(NC(=O)c1ccccc1)C1CC1 | CN(C)C(NC(=O)c1c[c]ccc1)C1CC1 + [H] | 4.892 |
| hydroxy | O=C(NC(O)C1CC1)c1ccccc1 | O=C(NC(O)C1CC1)c1c[c]ccc1 + [H] | 4.893 |
| vinyl | C=CC(NC(=O)c1ccccc1)C1CC1 | C=CC(NC(=O)c1c[c]ccc1)C1CC1 + [H] | 4.893 |
| mercapto | O=C(NC(S)C1CC1)c1ccccc1 | O=C(NC(S)C1CC1)c1c[c]ccc1 + [H] | 4.894 |
| carbamoyl | NC(=O)C(NC(=O)c1ccccc1)C1CC1 | NC(=O)C(NC(=O)c1c[c]ccc1)C1CC1 + [H] | 4.894 |
| hydroxymethyl | O=C(NC(CO)C1CC1)c1ccccc1 | O=C(NC(CO)C1CC1)c1c[c]ccc1 + [H] | 4.895 |
| chloro | O=C(NC(Cl)C1CC1)c1ccccc1 | O=C(NC(Cl)C1CC1)c1c[c]ccc1 + [H] | 4.896 |
| bromo | O=C(NC(Br)C1CC1)c1ccccc1 | O=C(NC(Br)C1CC1)c1c[c]ccc1 + [H] | 4.897 |
| fluoro | O=C(NC(F)C1CC1)c1ccccc1 | O=C(NC(F)C1CC1)c1c[c]ccc1 + [H] | 4.897 |
| cyano | N#CC(NC(=O)c1ccccc1)C1CC1 | N#CC(NC(=O)c1c[c]ccc1)C1CC1 + [H] | 4.898 |
| methylsulfonyl | CS(=O)(=O)C(NC(=O)c1ccccc1)C1CC1 | CS(=O)(=O)C(NC(=O)c1c[c]ccc1)C1CC1 + [H] | 4.899 |
| trifluoromethyl | O=C(NC(C1CC1)C(F)(F)F)c1ccccc1 | O=C(NC(C1CC1)C(F)(F)F)c1c[c]ccc1 + [H] | 4.899 |
| nitro | O=C(NC(C1CC1)[N+](=O)[O-])c1ccccc1 | O=C(NC(C1CC1)[N+](=O)[O-])c1c[c]ccc1 + [H] | 4.902 |
| carboxy | O=C(NC(C(=O)O)C1CC1)c1ccccc1 | O=C(NC(C(=O)O)C1CC1)c1c[c]ccc1 + [H] | 4.910 |

| substituent | molecule | product | bond dissociation enthalpy (eV) |
| --- | --- | --- | --- |
| cyclopropyl | CN(C)N1CCC(C2CC2)CC1 | CN(C)N1C[CH]C(C2CC2)CC1 + [H] | 4.098 |
| bromo | CN(C)N1CCC(Br)CC1 | CN(C)N1C[CH]C(Br)CC1 + [H] | 4.203 |
| acetamido | CC(=O)NC1CCN(N(C)C)CC1 | CC(=O)NC1[CH]CN(N(C)C)CC1 + [H] | 4.251 |
| methylthio | CSC1CCN(N(C)C)CC1 | CSC1[CH]CN(N(C)C)CC1 + [H] | 4.306 |
| chloro | CN(C)N1CCC(Cl)CC1 | CN(C)N1C[CH]C(Cl)CC1 + [H] | 4.316 |
| tert-butyl | CN(C)N1CCC(C(C)(C)C)CC1 | CN(C)N1C[CH]C(C(C)(C)C)CC1 + [H] | 4.332 |
| carbamoyl | CN(C)N1CCC(C(N)=O)CC1 | CN(C)N1C[CH]C(C(N)=O)CC1 + [H] | 4.336 |
| isopropyl | CC(C)C1CCN(N(C)C)CC1 | CC(C)C1[CH]CN(N(C)C)CC1 + [H] | 4.341 |
| dimethylamino | CN(C)C1CCN(N(C)C)CC1 | CN(C)C1[CH]CN(N(C)C)CC1 + [H] | 4.346 |
| H | CN(C)N1CCCCC1 | CN(C)N1C[CH]CCC1 + [H] | 4.348 |
| nitro | CN(C)N1CCC([N+](=O)[O-])CC1 | CN(C)N1C[CH]C([N+](=O)[O-])CC1 + [H] | 4.353 |
| phenyl | CN(C)N1CCC(c2ccccc2)CC1 | CN(C)N1C[CH]C(c2ccccc2)CC1 + [H] | 4.356 |
| hydroxymethyl | CN(C)N1CCC(CO)CC1 | CN(C)N1C[CH]C(CO)CC1 + [H] | 4.357 |
| benzyl | CN(C)N1CCC(Cc2ccccc2)CC1 | CN(C)N1C[CH]C(Cc2ccccc2)CC1 + [H] | 4.360 |
| ethyl | CCC1CCN(N(C)C)CC1 | CCC1[CH]CN(N(C)C)CC1 + [H] | 4.363 |
| methylsulfonyl | CN(C)N1CCC(S(C)(=O)=O)CC1 | CN(C)N1C[CH]C(S(C)(=O)=O)CC1 + [H] | 4.363 |
| formyl | CN(C)N1CCC(C=O)CC1 | CN(C)N1C[CH]C(C=O)CC1 + [H] | 4.364 |
| methoxy | COC1CCN(N(C)C)CC1 | COC1[CH]CN(N(C)C)CC1 + [H] | 4.364 |
| amino | CN(C)N1CCC(N)CC1 | CN(C)N1C[CH]C(N)CC1 + [H] | 4.365 |
| aminomethyl | CN(C)N1CCC(CN)CC1 | CN(C)N1C[CH]C(CN)CC1 + [H] | 4.366 |
| mercapto | CN(C)N1CCC(S)CC1 | CN(C)N1C[CH]C(S)CC1 + [H] | 4.370 |
| hydroxy | CN(C)N1CCC(O)CC1 | CN(C)N1C[CH]C(O)CC1 + [H] | 4.372 |
| vinyl | C=CC1CCN(N(C)C)CC1 | C=CC1[CH]CN(N(C)C)CC1 + [H] | 4.377 |
| carboxy | CN(C)N1CCC(C(=O)O)CC1 | CN(C)N1C[CH]C(C(=O)O)CC1 + [H] | 4.381 |
| methoxycarbonyl | COC(=O)C1CCN(N(C)C)CC1 | COC(=O)C1[CH]CN(N(C)C)CC1 + [H] | 4.383 |
| acetyl | CC(=O)C1CCN(N(C)C)CC1 | CC(=O)C1[CH]CN(N(C)C)CC1 + [H] | 4.387 |
| acetoxy | CC(=O)OC1CCN(N(C)C)CC1 | CC(=O)OC1[CH]CN(N(C)C)CC1 + [H] | 4.397 |
| fluoro | CN(C)N1CCC(F)CC1 | CN(C)N1C[CH]C(F)CC1 + [H] | 4.407 |
| ethynyl | C#CC1CCN(N(C)C)CC1 | C#CC1[CH]CN(N(C)C)CC1 + [H] | 4.408 |
| cyano | CN(C)N1CCC(C#N)CC1 | CN(C)N1C[CH]C(C#N)CC1 + [H] | 4.413 |
| trifluoromethyl | CN(C)N1CCC(C(F)(F)F)CC1 | CN(C)N1C[CH]C(C(F)(F)F)CC1 + [H] | 4.413 |

### Loss of carbon dioxide

| substituent | molecule | product | reaction enthalpy (eV) |
| --- | --- | --- | --- |
| trifluoromethyl | CP(C)NC(C(=O)O)C(F)(F)F | CP(C)NCC(F)(F)F + O=C=O | -0.464 |
| cyano | CP(C)NC(C#N)C(=O)O | CP(C)NCC#N + O=C=O | -0.442 |
| 2-thienyl | CP(C)NC(C(=O)O)c1cccs1 | CP(C)NCc1cccs1 + O=C=O | -0.312 |
| difluoromethyl | CP(C)NC(C(=O)O)C(F)F | CP(C)NCC(F)F + O=C=O | -0.308 |
| 4-nitrophenyl | CP(C)NC(C(=O)O)c1ccc([N+](=O)[O-])cc1 | CP(C)NCc1ccc([N+](=O)[O-])cc1 + O=C=O | -0.269 |
| phenyl | CP(C)NC(C(=O)O)c1ccccc1 | CP(C)NCc1ccccc1 + O=C=O | -0.248 |
| H | CP(C)NCC(=O)O | CNP(C)C + O=C=O | -0.231 |
| benzyl | CP(C)NC(Cc1ccccc1)C(=O)O | CP(C)NCCc1ccccc1 + O=C=O | -0.192 |
| carbamoyl | CP(C)NC(C(N)=O)C(=O)O | CP(C)NCC(N)=O + O=C=O | -0.115 |